Relaxed molecules: calculated positions (Å); atoms in the order of the SMILES, hydrogens last

O=C(O)N(S)c1ccc(C(F)(F)F)cc1

{"atoms": ["O", "C", "O", "N", "S", "C", "C", "C", "C", "C", "F", "F", "F", "C", "C", "H", "H", "H", "H", "H", "H"],
 "positions": [[0.582, 0.791, -2.989], [-0.562, 0.412, -2.957], [-1.384, 0.442, -4.019], [-1.177, -0.105, -1.832], [-2.755, -0.732, -1.867], [-0.452, -0.121, -0.598], [0.187, 1.031, -0.146], [0.862, 1.008, 1.063], [0.891, -0.156, 1.824], [1.647, -0.155, 3.118], [2.972, -0.118, 2.916], [1.393, -1.241, 3.855], [1.346, 0.914, 3.867], [0.251, -1.302, 1.375], [-0.421, -1.285, 0.159], [-0.846, 0.789, -4.739], [-3.404, 0.377, -1.477], [0.167, 1.929, -0.743], [1.358, 1.899, 1.42], [0.276, -2.205, 1.966], [-0.927, -2.17, -0.195]]}

Bonds of each atom but hydrogen, with their lengths:
O1: C2 1.206
C2: O1 1.206, O3 1.343, N4 1.382
O3: C2 1.343, H16 0.963
N4: C2 1.382, S5 1.698, C6 1.431
S5: N4 1.698, H17 1.343
C6: N4 1.431, C7 1.393, C15 1.389
C7: C6 1.393, C8 1.385, H18 1.079
C8: C7 1.385, C9 1.391, H19 1.080
C9: C8 1.391, C10 1.499, C14 1.387
C10: C9 1.499, F11 1.341, F12 1.337, F13 1.340
F11: C10 1.341
F12: C10 1.337
F13: C10 1.340
C14: C9 1.387, C15 1.389, H20 1.079
C15: C6 1.389, C14 1.389, H21 1.079

Angles: O1–C2–O3 124°, O1–C2–N4 124°, O3–C2–N4 112°, C2–N4–S5 122°, C2–N4–C6 119°, S5–N4–C6 119°, N4–C6–C7 120°, N4–C6–C15 119°, C7–C6–C15 120°, C6–C7–C8 120°, C7–C8–C9 120°, C8–C9–C10 119°, C8–C9–C14 120°, C10–C9–C14 121°, C9–C10–F11 112°, C9–C10–F12 112°, C9–C10–F13 112°, F11–C10–F12 107°, F11–C10–F13 107°, F12–C10–F13 107°, C9–C14–C15 120°, C6–C15–C14 120°

CC(C)[C@H](N)CS(C)(=O)=O

{"atoms": ["C", "C", "C", "C", "N", "C", "S", "C", "O", "O", "H", "H", "H", "H", "H", "H", "H", "H", "H", "H", "H", "H", "H", "H", "H"],
 "positions": [[1.13, -1.704, 1.41], [1.548, -0.986, 0.133], [1.351, -1.871, -1.09], [0.859, 0.374, -0.034], [1.315, 1.285, 1.014], [-0.661, 0.25, 0.068], [-1.454, 1.627, -0.723], [-3.163, 1.397, -0.345], [-1.29, 1.488, -2.141], [-1.022, 2.838, -0.078], [1.21, -1.046, 2.272], [0.1, -2.058, 1.337], [1.76, -2.578, 1.577], [2.617, -0.758, 0.208], [1.937, -2.785, -0.998], [0.306, -2.169, -1.203], [1.653, -1.362, -2.005], [1.097, 0.735, -1.043], [2.314, 1.421, 0.933], [0.879, 2.192, 0.893], [-0.969, 0.24, 1.114], [-1.032, -0.637, -0.445], [-3.303, 1.454, 0.73], [-3.684, 2.216, -0.838], [-3.496, 0.444, -0.746]]}

Bonds of each atom but hydrogen, with their lengths:
C1: C2 1.523, H11 1.087, H12 1.092, H13 1.090
C2: C1 1.523, C3 1.522, C4 1.534, H14 1.096
C3: C2 1.522, H15 1.090, H16 1.093, H17 1.090
C4: C2 1.534, N5 1.462, C6 1.528, H18 1.098
N5: C4 1.462, H19 1.011, H20 1.014
C6: C4 1.528, S7 1.775, H21 1.090, H22 1.090
S7: C6 1.775, C8 1.765, O9 1.434, O10 1.438
C8: S7 1.765, H23 1.086, H24 1.089, H25 1.086
O9: S7 1.434
O10: S7 1.438

Angles: C1–C2–C3 111°, C1–C2–C4 113°, C3–C2–C4 112°, C2–C4–N5 110°, C2–C4–C6 112°, N5–C4–C6 108°, C4–C6–S7 111°, C6–S7–C8 104°, C6–S7–O9 108°, C6–S7–O10 109°, C8–S7–O9 108°, C8–S7–O10 108°, O9–S7–O10 119°

N/C=C/OCOc1ccccc1

{"atoms": ["N", "C", "C", "O", "C", "O", "C", "C", "C", "C", "C", "C", "H", "H", "H", "H", "H", "H", "H", "H", "H", "H", "H"],
 "positions": [[-3.591, -2.017, -1.078], [-2.259, -1.56, -1.027], [-1.762, -0.654, -1.872], [-0.444, -0.273, -1.99], [0.502, -1.093, -1.38], [0.502, -1.023, 0.023], [1.005, 0.113, 0.606], [1.193, 0.043, 1.984], [1.701, 1.136, 2.668], [2.028, 2.304, 1.984], [1.833, 2.365, 0.61], [1.315, 1.277, -0.089], [-4.018, -2.052, -0.165], [-4.169, -1.467, -1.695], [-1.639, -2.038, -0.283], [-2.379, -0.127, -2.586], [0.297, -2.139, -1.608], [1.468, -0.779, -1.771], [0.941, -0.874, 2.497], [1.847, 1.074, 3.737], [2.425, 3.157, 2.516], [2.073, 3.269, 0.07], [1.132, 1.356, -1.149]]}

Bonds of each atom but hydrogen, with their lengths:
N1: C2 1.409, H13 1.009, H14 1.009
C2: N1 1.409, C3 1.335, H15 1.080
C3: C2 1.335, O4 1.377, H16 1.081
O4: C3 1.377, C5 1.393
C5: O4 1.393, O6 1.405, H17 1.090, H18 1.088
O6: C5 1.405, C7 1.372
C7: O6 1.372, C8 1.393, C12 1.391
C8: C7 1.393, C9 1.386, H19 1.081
C9: C8 1.386, C10 1.392, H20 1.081
C10: C9 1.392, C11 1.389, H21 1.081
C11: C10 1.389, C12 1.393, H22 1.080
C12: C7 1.391, C11 1.393, H23 1.079

Angles: N1–C2–C3 123°, C2–C3–O4 127°, C3–O4–C5 117°, O4–C5–O6 114°, C5–O6–C7 118°, O6–C7–C8 115°, O6–C7–C12 124°, C8–C7–C12 120°, C7–C8–C9 120°, C8–C9–C10 120°, C9–C10–C11 119°, C10–C11–C12 121°, C7–C12–C11 119°

CC(=O)C/C=C/C=C/C=C/CCO

{"atoms": ["C", "C", "O", "C", "C", "C", "C", "C", "C", "C", "C", "C", "O", "H", "H", "H", "H", "H", "H", "H", "H", "H", "H", "H", "H", "H", "H", "H", "H"],
 "positions": [[0.536, -5.241, -0.029], [1.817, -4.801, -0.688], [2.277, -5.367, -1.655], [2.494, -3.573, -0.099], [1.846, -2.337, -0.643], [1.15, -1.461, 0.098], [0.502, -0.284, -0.438], [-0.18, 0.599, 0.317], [-0.839, 1.773, -0.211], [-1.521, 2.648, 0.543], [-2.211, 3.864, 0.016], [-1.586, 5.139, 0.548], [-2.374, 6.227, 0.086], [-0.133, -4.39, 0.091], [0.76, -5.622, 0.969], [0.061, -6.019, -0.618], [3.545, -3.614, -0.383], [2.411, -3.584, 0.989], [1.937, -2.173, -1.712], [1.062, -1.625, 1.168], [0.578, -0.12, -1.508], [-0.252, 0.432, 1.388], [-0.775, 1.935, -1.284], [-1.576, 2.475, 1.614], [-3.262, 3.86, 0.314], [-2.179, 3.878, -1.073], [-1.564, 5.114, 1.642], [-0.556, 5.222, 0.19], [-1.965, 7.043, 0.375]]}

Bonds of each atom but hydrogen, with their lengths:
C1: C2 1.506, H14 1.089, H15 1.091, H16 1.085
C2: C1 1.506, O3 1.211, C4 1.521
O3: C2 1.211
C4: C2 1.521, C5 1.498, H17 1.089, H18 1.091
C5: C4 1.498, C6 1.342, H19 1.085
C6: C5 1.342, C7 1.447, H20 1.086
C7: C6 1.447, C8 1.347, H21 1.085
C8: C7 1.347, C9 1.446, H22 1.086
C9: C8 1.446, C10 1.341, H23 1.087
C10: C9 1.341, C11 1.494, H24 1.086
C11: C10 1.494, C12 1.516, H25 1.092, H26 1.090
C12: C11 1.516, O13 1.421, H27 1.095, H28 1.094
O13: C12 1.421, H29 0.957

Angles: C1–C2–O3 122°, C1–C2–C4 116°, O3–C2–C4 121°, C2–C4–C5 109°, C4–C5–C6 124°, C5–C6–C7 124°, C6–C7–C8 124°, C7–C8–C9 124°, C8–C9–C10 124°, C9–C10–C11 125°, C10–C11–C12 112°, C11–C12–O13 108°

O/C=C/C(F)(F)F

{"atoms": ["O", "C", "C", "C", "F", "F", "F", "H", "H", "H"],
 "positions": [[1.994, -0.17, 1.248], [0.952, -0.445, 0.438], [-0.046, 0.386, 0.14], [-1.146, -0.017, -0.766], [-0.996, -1.259, -1.241], [-2.339, 0.028, -0.151], [-1.24, 0.804, -1.823], [1.919, 0.73, 1.578], [1.009, -1.445, 0.037], [-0.108, 1.388, 0.539]]}

Bonds of each atom but hydrogen, with their lengths:
O1: C2 1.348, H8 0.962
C2: O1 1.348, C3 1.332, H9 1.079
C3: C2 1.332, C4 1.481, H10 1.080
C4: C3 1.481, F5 1.338, F6 1.343, F7 1.342
F5: C4 1.338
F6: C4 1.343
F7: C4 1.342

Angles: O1–C2–C3 126°, C2–C3–C4 122°, C3–C4–F5 113°, C3–C4–F6 112°, C3–C4–F7 112°, F5–C4–F6 107°, F5–C4–F7 107°, F6–C4–F7 106°

FC[C@H]1CC[C@@H](c2ccccc2)C1

{"atoms": ["F", "C", "C", "C", "C", "C", "C", "C", "C", "C", "C", "C", "C", "H", "H", "H", "H", "H", "H", "H", "H", "H", "H", "H", "H", "H", "H", "H"],
 "positions": [[2.808, -3.14, -0.585], [1.729, -2.862, -1.415], [1.452, -1.382, -1.436], [0.247, -1.043, -2.35], [-0.638, -0.077, -1.539], [0.271, 0.444, -0.419], [-0.443, 1.089, 0.737], [-0.167, 2.407, 1.095], [-0.812, 3.011, 2.169], [-1.752, 2.3, 2.905], [-2.04, 0.983, 2.558], [-1.391, 0.386, 1.486], [1.09, -0.801, -0.069], [0.868, -3.41, -1.025], [1.974, -3.24, -2.408], [2.346, -0.877, -1.808], [0.586, -0.589, -3.278], [-0.306, -1.944, -2.622], [-1.056, 0.725, -2.143], [-1.475, -0.615, -1.092], [0.955, 1.184, -0.847], [0.566, 2.966, 0.526], [-0.58, 4.034, 2.43], [-2.255, 2.765, 3.741], [-2.77, 0.422, 3.125], [-1.623, -0.641, 1.231], [1.958, -0.586, 0.55], [0.457, -1.507, 0.48]]}

Bonds of each atom but hydrogen, with their lengths:
F1: C2 1.389
C2: F1 1.389, C3 1.506, H14 1.093, H15 1.090
C3: C2 1.506, C4 1.550, C13 1.529, H16 1.092
C4: C3 1.550, C5 1.541, H17 1.087, H18 1.092
C5: C4 1.541, C6 1.534, H19 1.088, H20 1.091
C6: C5 1.534, C7 1.504, C13 1.531, H21 1.095
C7: C6 1.504, C8 1.393, C12 1.398
C8: C7 1.393, C9 1.391, H22 1.083
C9: C8 1.391, C10 1.390, H23 1.081
C10: C9 1.390, C11 1.392, H24 1.081
C11: C10 1.392, C12 1.388, H25 1.081
C12: C7 1.398, C11 1.388, H26 1.083
C13: C3 1.529, C6 1.531, H27 1.088, H28 1.096

Angles: F1–C2–C3 110°, C2–C3–C4 111°, C2–C3–C13 114°, C4–C3–C13 105°, C3–C4–C5 106°, C4–C5–C6 105°, C5–C6–C7 115°, C5–C6–C13 102°, C7–C6–C13 115°, C6–C7–C8 121°, C6–C7–C12 121°, C8–C7–C12 118°, C7–C8–C9 121°, C8–C9–C10 120°, C9–C10–C11 119°, C10–C11–C12 120°, C7–C12–C11 121°, C3–C13–C6 103°

CC(C)(C)/C=N/OC(=O)Cc1ccc(C#N)cc1

{"atoms": ["C", "C", "C", "C", "C", "N", "O", "C", "O", "C", "C", "C", "C", "C", "C", "N", "C", "C", "H", "H", "H", "H", "H", "H", "H", "H", "H", "H", "H", "H", "H", "H", "H", "H"],
 "positions": [[-0.593, -0.334, -2.338], [-1.939, -0.506, -1.648], [-2.134, -1.969, -1.237], [-3.073, -0.086, -2.589], [-2.042, 0.328, -0.405], [-1.083, 1.076, -0.032], [-1.459, 1.741, 1.168], [-0.454, 2.472, 1.731], [-0.699, 3.058, 2.746], [0.901, 2.459, 1.064], [1.615, 1.15, 1.296], [2.175, 0.447, 0.231], [2.844, -0.748, 0.444], [2.952, -1.257, 1.739], [3.632, -2.5, 1.964], [4.178, -3.506, 2.142], [2.397, -0.562, 2.814], [1.734, 0.636, 2.588], [-0.568, -0.947, -3.239], [0.221, -0.645, -1.685], [-0.425, 0.705, -2.622], [-3.091, -2.115, -0.735], [-2.116, -2.604, -2.122], [-1.341, -2.292, -0.564], [-2.955, 0.952, -2.902], [-4.046, -0.19, -2.106], [-3.066, -0.717, -3.476], [-2.958, 0.279, 0.181], [0.801, 2.643, -0.002], [1.456, 3.275, 1.522], [2.076, 0.837, -0.772], [3.276, -1.293, -0.383], [2.485, -0.96, 3.814], [1.3, 1.175, 3.42]]}

Bonds of each atom but hydrogen, with their lengths:
C1: C2 1.522, H19 1.090, H20 1.089, H21 1.090
C2: C1 1.522, C3 1.532, C4 1.532, C5 1.500
C3: C2 1.532, H22 1.090, H23 1.089, H24 1.089
C4: C2 1.532, H25 1.091, H26 1.091, H27 1.089
C5: C2 1.500, N6 1.272, H28 1.089
N6: C5 1.272, O7 1.423
O7: N6 1.423, C8 1.364
C8: O7 1.364, O9 1.197, C10 1.510
O9: C8 1.197
C10: C8 1.510, C11 1.509, H29 1.086, H30 1.088
C11: C10 1.509, C12 1.394, C18 1.396
C12: C11 1.394, C13 1.386, H31 1.081
C13: C12 1.386, C14 1.396, H32 1.081
C14: C13 1.396, C15 1.435, C17 1.395
C15: C14 1.435, N16 1.158
N16: C15 1.158
C17: C14 1.395, C18 1.388, H33 1.080
C18: C11 1.396, C17 1.388, H34 1.082

Angles: C1–C2–C3 110°, C1–C2–C4 110°, C1–C2–C5 112°, C3–C2–C4 109°, C3–C2–C5 107°, C4–C2–C5 108°, C2–C5–N6 121°, C5–N6–O7 109°, N6–O7–C8 114°, O7–C8–O9 117°, O7–C8–C10 118°, O9–C8–C10 124°, C8–C10–C11 111°, C10–C11–C12 121°, C10–C11–C18 120°, C12–C11–C18 119°, C11–C12–C13 121°, C12–C13–C14 120°, C13–C14–C15 120°, C13–C14–C17 120°, C15–C14–C17 120°, C14–C15–N16 180°, C14–C17–C18 120°, C11–C18–C17 121°

N#Cc1ccc(C/C=C/Cl)cc1

{"atoms": ["N", "C", "C", "C", "C", "C", "C", "C", "C", "Cl", "C", "C", "H", "H", "H", "H", "H", "H", "H", "H"],
 "positions": [[4.649, -1.087, 1.301], [3.525, -0.897, 1.1], [2.131, -0.663, 0.852], [1.399, -1.566, 0.079], [0.052, -1.335, -0.153], [-0.584, -0.213, 0.38], [-2.036, 0.048, 0.096], [-2.285, 0.86, -1.147], [-1.327, 1.321, -1.943], [-1.674, 2.25, -3.357], [0.159, 0.68, 1.151], [1.508, 0.464, 1.39], [1.888, -2.438, -0.33], [-0.516, -2.033, -0.752], [-2.567, -0.902, 0.0], [-2.489, 0.566, 0.944], [-3.318, 1.074, -1.39], [-0.272, 1.16, -1.78], [-0.323, 1.554, 1.568], [2.081, 1.157, 1.989]]}

Bonds of each atom but hydrogen, with their lengths:
N1: C2 1.158
C2: N1 1.158, C3 1.435
C3: C2 1.435, C4 1.396, C12 1.396
C4: C3 1.396, C5 1.386, H13 1.080
C5: C4 1.386, C6 1.396, H14 1.081
C6: C5 1.396, C7 1.502, C11 1.394
C7: C6 1.502, C8 1.505, H15 1.093, H16 1.092
C8: C7 1.505, C9 1.328, H17 1.083
C9: C8 1.328, Cl10 1.727, H18 1.080
Cl10: C9 1.727
C11: C6 1.394, C12 1.387, H19 1.082
C12: C3 1.396, C11 1.387, H20 1.080

Angles: N1–C2–C3 180°, C2–C3–C4 120°, C2–C3–C12 120°, C4–C3–C12 120°, C3–C4–C5 120°, C4–C5–C6 121°, C5–C6–C7 121°, C5–C6–C11 119°, C7–C6–C11 121°, C6–C7–C8 114°, C7–C8–C9 124°, C8–C9–Cl10 122°, C6–C11–C12 121°, C3–C12–C11 120°